## Conformers, computed (gas phase, atoms numbered as in the SMILES, hydrogens last, machine-learned potential, ±0.4 kJ/mol)

### N#C[C@H](B(O)O)S(=O)(=O)c1[nH]ncc1O[C@H](N)/C=N/O

{"conformer": "1", "shape": "C2-C3-B4-O5 -171°; C3-B4-O5-H22 12°; C3-B4-O6-H23 -171°; C2-C3-S7-O8 -180°; C3-S7-C10-N11 -86°; hydrogen bond O5-H···O8 1.99 Å; hydrogen bond O6-H···O20 2.04 Å", "relative_energy_kj_per_mol": 0.0}
{"conformer": "2", "shape": "C2-C3-B4-O5 33°; C3-B4-O5-H22 178°; C3-B4-O6-H23 4°; C2-C3-S7-O8 177°; C3-S7-C10-N11 -85°; hydrogen bond O6-H···O8 2.06 Å", "relative_energy_kj_per_mol": 4.8}
{"conformer": "3", "shape": "C2-C3-B4-O5 11°; C3-B4-O5-H22 -6°; C3-B4-O6-H23 7°; C2-C3-S7-O8 63°; C3-S7-C10-N11 148°; hydrogen bond O6-H···O9 2.05 Å", "relative_energy_kj_per_mol": 13.1}
{"conformer": "4", "shape": "C2-C3-B4-O5 -41°; C3-B4-O5-H22 -179°; C3-B4-O6-H23 177°; C2-C3-S7-O8 -175°; C3-S7-C10-N11 -102°", "relative_energy_kj_per_mol": 32.3}

### N#C[C@H](B(O)O)S(=O)(=O)c1[nH]ncc1O[C@@H](N)/C=N/O

{"conformer": "1", "shape": "C2-C3-B4-O5 -81°; C3-B4-O5-H22 -5°; C3-B4-O6-H23 -178°; C2-C3-S7-O8 62°; C3-S7-C10-N11 111°; hydrogen bond O5-H···O8 2.05 Å", "relative_energy_kj_per_mol": 0.0}
{"conformer": "2", "shape": "C2-C3-B4-O5 12°; C3-B4-O5-H22 -3°; C3-B4-O6-H23 12°; C2-C3-S7-O8 -50°; C3-S7-C10-N11 -92°; hydrogen bond O6-H···O9 2.03 Å", "relative_energy_kj_per_mol": 8.0}
{"conformer": "3", "shape": "C2-C3-B4-O5 -170°; C3-B4-O5-H22 8°; C3-B4-O6-H23 -6°; C2-C3-S7-O8 57°; C3-S7-C10-N11 -99°; hydrogen bond O5-H···O9 2.03 Å", "relative_energy_kj_per_mol": 8.7}
{"conformer": "4", "shape": "C2-C3-B4-O5 -25°; C3-B4-O5-H22 -1°; C3-B4-O6-H23 176°; C2-C3-S7-O8 -41°; C3-S7-C10-N11 -115°; hydrogen bond O20-H···O6 2.01 Å", "relative_energy_kj_per_mol": 16.5}

### O=C(/C=C/c1ccc(F)cc1)Cc1cccs1

{"conformer": "1", "shape": "O1-C2-C3-C4 0°; C3-C4-C5-C6 -3°; O1-C2-C12-C13 -123°; C2-C12-C13-C14 63°", "relative_energy_kj_per_mol": 0.0}
{"conformer": "2", "shape": "O1-C2-C3-C4 -2°; C3-C4-C5-C6 -8°; O1-C2-C12-C13 -125°; C2-C12-C13-C14 -113°", "relative_energy_kj_per_mol": 0.0}
{"conformer": "3", "shape": "O1-C2-C3-C4 0°; C3-C4-C5-C6 -3°; O1-C2-C12-C13 123°; C2-C12-C13-C14 -62°", "relative_energy_kj_per_mol": 0.1}
{"conformer": "4", "shape": "O1-C2-C3-C4 -178°; C3-C4-C5-C6 2°; O1-C2-C12-C13 103°; C2-C12-C13-C14 -44°", "relative_energy_kj_per_mol": 0.6}

### CC(=O)C(=O)CC(=O)C(C)C

{"conformer": "1", "shape": "C1-C2-C4-O5 -21°; C2-C4-C6-C7 -60°; C4-C6-C7-O8 -18°; C6-C7-C9-C10 -81°", "relative_energy_kj_per_mol": 0.0}
{"conformer": "2", "shape": "C1-C2-C4-O5 -30°; C2-C4-C6-C7 -68°; C4-C6-C7-O8 3°; C6-C7-C9-C10 -157°", "relative_energy_kj_per_mol": 2.2}
{"conformer": "3", "shape": "C1-C2-C4-O5 5°; C2-C4-C6-C7 178°; C4-C6-C7-O8 -103°; C6-C7-C9-C10 86°", "relative_energy_kj_per_mol": 8.4}

### C#Cc1ccccc1C=O

{"conformer": "1", "shape": "C7-C8-C9-O10 0°", "relative_energy_kj_per_mol": 0.0}
{"conformer": "2", "shape": "C7-C8-C9-O10 179°", "relative_energy_kj_per_mol": 10.8}

### C[Si](C)(C)COCC(F)F

{"conformer": "1", "shape": "C1-Si2-C5-O6 -179°; Si2-C5-O6-C7 -179°; C5-O6-C7-C8 -177°; O6-C7-C8-F9 -172°", "relative_energy_kj_per_mol": 0.0}
{"conformer": "2", "shape": "C1-Si2-C5-O6 61°; Si2-C5-O6-C7 178°; C5-O6-C7-C8 -92°; O6-C7-C8-F9 -173°", "relative_energy_kj_per_mol": 1.9}
{"conformer": "3", "shape": "C1-Si2-C5-O6 177°; Si2-C5-O6-C7 178°; C5-O6-C7-C8 -85°; O6-C7-C8-F9 -67°", "relative_energy_kj_per_mol": 4.8}
{"conformer": "4", "shape": "C1-Si2-C5-O6 -180°; Si2-C5-O6-C7 -180°; C5-O6-C7-C8 -180°; O6-C7-C8-F9 59°", "relative_energy_kj_per_mol": 6.6}
{"conformer": "5", "shape": "C1-Si2-C5-O6 180°; Si2-C5-O6-C7 176°; C5-O6-C7-C8 88°; O6-C7-C8-F9 56°", "relative_energy_kj_per_mol": 8.1}